Distorted molecules, calculated positions (Å) and forces (eV/Å, ±0.009). Atoms in the order of the SMILES, hydrogens last

CC(=S)N(C)C

Energy above the relaxed shape: 2.424 eV

| atom | x (Å) | y (Å) | z (Å) | Fx (eV/Å) | Fy (eV/Å) | Fz (eV/Å) |
| --- | --- | --- | --- | --- | --- | --- |
| C1 | 0.752 | -1.278 | -1.370 | 0.298 | -1.698 | 0.560 |
| C2 | 0.129 | -0.030 | -1.157 | -2.140 | 4.261 | 5.516 |
| S3 | -0.262 | 1.069 | -2.224 | -0.504 | 1.537 | -2.398 |
| N4 | -0.201 | 0.377 | 0.257 | 1.253 | -3.109 | -2.077 |
| C5 | -0.829 | 1.627 | 0.762 | 0.613 | 0.999 | -10.322 |
| C6 | 0.120 | -0.576 | 1.337 | 6.461 | 1.878 | -4.352 |
| H7 | 1.014 | -1.410 | -2.382 | -0.325 | -0.294 | -1.225 |
| H8 | 1.680 | -1.321 | -0.866 | 0.946 | -0.220 | 0.951 |
| H9 | 0.075 | -2.018 | -0.963 | 0.188 | -0.704 | -0.300 |
| H10 | -1.877 | 1.763 | 0.172 | 2.277 | -0.125 | 1.746 |
| H11 | -0.861 | 1.502 | 1.719 | -0.407 | -0.005 | 5.650 |
| H12 | -0.096 | 2.445 | 0.299 | -1.841 | -1.062 | 1.577 |
| H13 | -0.654 | -0.596 | 1.866 | -5.979 | -0.523 | 5.075 |
| H14 | 0.387 | -1.533 | 0.997 | -0.193 | -1.184 | -0.723 |
| H15 | 1.053 | -0.272 | 1.849 | -0.646 | 0.249 | 0.319 |

CC(=O)CON=O

Energy above the relaxed shape: 0.168 eV

| atom | x (Å) | y (Å) | z (Å) | Fx (eV/Å) | Fy (eV/Å) | Fz (eV/Å) |
| --- | --- | --- | --- | --- | --- | --- |
| C1 | 0.733 | -1.272 | -0.555 | -0.707 | 0.960 | 0.972 |
| C2 | -0.099 | -0.918 | 0.670 | -0.678 | -1.037 | 0.757 |
| O3 | -0.310 | -1.697 | 1.598 | 0.466 | 0.951 | -1.204 |
| C4 | -0.735 | 0.469 | 0.759 | -1.075 | -0.976 | -0.099 |
| O5 | -0.794 | 1.142 | -0.459 | -0.095 | 0.184 | -1.130 |
| N6 | 0.210 | 2.190 | -0.516 | 0.146 | -1.181 | 2.805 |
| O7 | 0.253 | 2.670 | -1.540 | 0.010 | 1.263 | -2.688 |
| H8 | 1.098 | -2.267 | -0.393 | 0.313 | -0.343 | -0.250 |
| H9 | 1.519 | -0.514 | -0.593 | 0.194 | -0.271 | -0.258 |
| H10 | 0.113 | -1.158 | -1.445 | 0.151 | -0.144 | 0.023 |
| H11 | -0.162 | 1.045 | 1.435 | 0.564 | 0.640 | 1.021 |
| H12 | -1.779 | 0.365 | 1.113 | 0.713 | -0.048 | 0.051 |

CC[C@H](C#N)CN

Energy above the relaxed shape: 0.567 eV

| atom | x (Å) | y (Å) | z (Å) | Fx (eV/Å) | Fy (eV/Å) | Fz (eV/Å) |
| --- | --- | --- | --- | --- | --- | --- |
| C1 | -1.408 | 1.711 | 0.832 | -0.008 | 0.065 | 0.117 |
| C2 | -0.329 | 0.658 | 1.030 | 0.429 | 0.590 | -1.041 |
| C3 | 0.162 | 0.094 | -0.359 | -3.182 | -6.753 | 5.850 |
| C4 | -1.000 | -0.684 | -0.928 | 0.908 | 1.075 | -0.289 |
| N5 | -1.867 | -1.263 | -1.430 | -0.047 | -0.142 | 0.147 |
| C6 | 1.266 | -1.001 | -0.053 | 0.073 | 1.013 | -0.832 |
| N7 | 1.767 | -1.681 | -1.232 | 0.095 | -0.160 | 0.065 |
| H8 | -1.060 | 2.506 | 0.172 | -0.011 | -0.001 | 0.022 |
| H9 | -2.302 | 1.274 | 0.388 | -0.005 | -0.007 | 0.000 |
| H10 | -1.688 | 2.163 | 1.781 | -0.044 | 0.032 | 0.020 |
| H11 | 0.553 | 1.106 | 1.492 | -0.015 | 0.062 | 0.107 |
| H12 | -0.683 | -0.120 | 1.709 | 0.105 | -0.202 | -0.360 |
| H13 | 0.465 | 0.776 | -0.967 | 1.900 | 4.251 | -3.763 |
| H14 | 0.934 | -1.753 | 0.663 | -0.330 | 0.248 | -0.076 |
| H15 | 2.090 | -0.459 | 0.411 | 0.103 | -0.076 | 0.043 |
| H16 | 2.113 | -1.020 | -1.912 | 0.025 | -0.008 | -0.017 |
| H17 | 1.030 | -2.213 | -1.678 | 0.003 | 0.013 | 0.007 |

N#Cc1ccc(/N=C\C=C/c2cccs2)cc1

Energy above the relaxed shape: 1.081 eV

| atom | x (Å) | y (Å) | z (Å) | Fx (eV/Å) | Fy (eV/Å) | Fz (eV/Å) |
| --- | --- | --- | --- | --- | --- | --- |
| N1 | -4.028 | -3.783 | 3.926 | 0.639 | 0.198 | -0.300 |
| C2 | -3.117 | -3.191 | 3.504 | -1.722 | -0.625 | 1.029 |
| C3 | -2.092 | -2.370 | 3.018 | 1.150 | 0.673 | 0.480 |
| C4 | -1.598 | -1.261 | 3.748 | 1.140 | 0.359 | -3.220 |
| C5 | -0.608 | -0.433 | 3.167 | -0.701 | -2.302 | 0.768 |
| C6 | 0.000 | -0.888 | 1.990 | 0.208 | 1.948 | 0.379 |
| N7 | 1.100 | -0.108 | 1.588 | 0.570 | 1.228 | -2.401 |
| C8 | 1.078 | 0.569 | 0.455 | -1.274 | -1.799 | 0.097 |
| C9 | -0.125 | 0.626 | -0.500 | 4.123 | 0.405 | 2.437 |
| C10 | -0.088 | 1.187 | -1.684 | -2.810 | 0.533 | -3.522 |
| C11 | 0.921 | 1.669 | -2.611 | 1.198 | -0.193 | 1.130 |
| C12 | 0.697 | 2.308 | -3.810 | 2.643 | -0.761 | 0.213 |
| C13 | 1.964 | 2.583 | -4.488 | -0.060 | -0.621 | 2.295 |
| C14 | 3.089 | 2.195 | -3.724 | -1.256 | 1.166 | -1.991 |
| S15 | 2.673 | 1.462 | -2.274 | -1.511 | -0.011 | 0.074 |
| C16 | -0.438 | -2.003 | 1.302 | 0.073 | 0.856 | 0.715 |
| C17 | -1.484 | -2.731 | 1.836 | 0.659 | -0.738 | -1.597 |
| H18 | -2.001 | -0.948 | 4.630 | -1.232 | 0.399 | 2.274 |
| H19 | -0.200 | 0.390 | 3.730 | -0.003 | 0.178 | -0.161 |
| H20 | 2.001 | 1.043 | 0.086 | -0.412 | -0.050 | 0.734 |
| H21 | -1.002 | 0.294 | -0.094 | -2.166 | -0.722 | 0.777 |
| H22 | -1.133 | 1.214 | -2.209 | 1.860 | 0.051 | 0.910 |
| H23 | -0.290 | 2.438 | -4.174 | -0.530 | 0.340 | -0.427 |
| H24 | 2.024 | 3.125 | -5.391 | 0.179 | 0.303 | -0.809 |
| H25 | 4.121 | 2.415 | -3.991 | -0.316 | -0.272 | 0.123 |
| H26 | 0.061 | -2.184 | 0.380 | 0.070 | -0.674 | -0.529 |
| H27 | -1.739 | -3.614 | 1.250 | -0.517 | 0.127 | 0.522 |

NCC[C@H](O)c1ccc(C(F)(F)F)cc1

Energy above the relaxed shape: 1.439 eV

| atom | x (Å) | y (Å) | z (Å) | Fx (eV/Å) | Fy (eV/Å) | Fz (eV/Å) |
| --- | --- | --- | --- | --- | --- | --- |
| N1 | -2.203 | -3.363 | -0.293 | 0.680 | -4.292 | -0.920 |
| C2 | -2.413 | -2.370 | 0.693 | -0.563 | 0.009 | 1.088 |
| C3 | -1.245 | -1.464 | 0.751 | -1.380 | 1.450 | -1.711 |
| C4 | -1.126 | -0.657 | -0.582 | 3.156 | -0.984 | -0.195 |
| O5 | -0.813 | -1.505 | -1.759 | -1.426 | 0.305 | 2.204 |
| C6 | 0.006 | 0.347 | -0.435 | -0.417 | 1.620 | 2.117 |
| C7 | 1.313 | 0.161 | -0.912 | -2.728 | 1.394 | 0.680 |
| C8 | 2.249 | 1.175 | -0.753 | 1.581 | -0.451 | 0.704 |
| C9 | 2.081 | 2.314 | 0.020 | -4.431 | -2.349 | 0.032 |
| C10 | 3.140 | 3.282 | 0.185 | -1.342 | 2.397 | 1.889 |
| F11 | 3.035 | 4.218 | -0.781 | 0.604 | 0.066 | 0.461 |
| F12 | 4.330 | 2.783 | 0.200 | 1.281 | -0.339 | -0.314 |
| F13 | 2.983 | 3.955 | 1.434 | 0.258 | -0.735 | -1.983 |
| C14 | 0.708 | 2.483 | 0.560 | 2.059 | -0.813 | -0.416 |
| C15 | -0.292 | 1.525 | 0.449 | 2.197 | -1.322 | -3.038 |
| H16 | -3.071 | -3.912 | -0.388 | 0.541 | 0.426 | -0.259 |
| H17 | -1.493 | -4.159 | -0.013 | -1.559 | 2.426 | -0.417 |
| H18 | -3.328 | -1.839 | 0.435 | 0.037 | 0.256 | -0.166 |
| H19 | -2.608 | -2.793 | 1.664 | -0.039 | -0.188 | 0.668 |
| H20 | -0.370 | -1.984 | 0.944 | 1.818 | -1.055 | 0.262 |
| H21 | -1.414 | -0.793 | 1.558 | 0.079 | 0.874 | 0.617 |
| H22 | -2.006 | -0.092 | -0.698 | -1.416 | 0.480 | -0.536 |
| H23 | -1.373 | -2.292 | -1.519 | 0.596 | 0.322 | -0.709 |
| H24 | 1.457 | -0.707 | -1.482 | 0.601 | -0.874 | -0.704 |
| H25 | 3.237 | 0.907 | -1.092 | 0.271 | 0.376 | -0.291 |
| H26 | 0.550 | 3.345 | 1.137 | -0.330 | 1.043 | 0.659 |
| H27 | -1.296 | 1.719 | 0.780 | -0.130 | -0.044 | 0.278 |

C=C(CO/C=C\P(C)C)[C@H]1CO1

Energy above the relaxed shape: 2.093 eV

| atom | x (Å) | y (Å) | z (Å) | Fx (eV/Å) | Fy (eV/Å) | Fz (eV/Å) |
| --- | --- | --- | --- | --- | --- | --- |
| C1 | 2.885 | -2.316 | -0.598 | -1.088 | 3.245 | 1.036 |
| C2 | 2.543 | -0.993 | -0.481 | -0.990 | -2.747 | 3.121 |
| C3 | 1.926 | -0.598 | 0.841 | -2.203 | -1.486 | 1.991 |
| O4 | 0.463 | -0.377 | 0.650 | 0.163 | 0.271 | -0.078 |
| C5 | -0.191 | 0.271 | 1.664 | -2.129 | 1.103 | -1.503 |
| C6 | -1.455 | 0.869 | 1.484 | 6.189 | -4.373 | -4.355 |
| P7 | -2.117 | 0.899 | -0.165 | -1.549 | 0.041 | 0.237 |
| C8 | -2.637 | -0.853 | -0.259 | 0.793 | -1.385 | -1.762 |
| C9 | -3.779 | 1.559 | 0.341 | 4.499 | 4.328 | -3.045 |
| C10 | 2.673 | 0.033 | -1.481 | 3.856 | -3.506 | -1.528 |
| C11 | 1.870 | 1.138 | -1.636 | -2.340 | 3.116 | -1.866 |
| O12 | 3.112 | 1.311 | -1.021 | 0.909 | 0.176 | 0.670 |
| H13 | 2.756 | -3.080 | 0.129 | -0.242 | -0.036 | 0.670 |
| H14 | 3.309 | -2.581 | -1.474 | 1.385 | -1.134 | -2.785 |
| H15 | 2.291 | 0.312 | 1.265 | 0.623 | 0.615 | 0.002 |
| H16 | 1.915 | -1.404 | 1.705 | 0.728 | 1.231 | -1.994 |
| H17 | 0.341 | 0.375 | 2.578 | 0.391 | -0.158 | 0.788 |
| H18 | -1.748 | 1.293 | 2.290 | -2.554 | 2.987 | 5.021 |
| H19 | -1.677 | -1.445 | -0.398 | -1.227 | 0.481 | 0.200 |
| H20 | -3.291 | -1.062 | -1.157 | 0.787 | 0.410 | 0.757 |
| H21 | -3.174 | -1.234 | 0.597 | 0.001 | 0.129 | 0.449 |
| H22 | -3.663 | 2.636 | 0.579 | -0.005 | -0.517 | -0.023 |
| H23 | -4.435 | 1.527 | -0.429 | -1.984 | -0.227 | -2.579 |
| H24 | -4.151 | 1.114 | 1.099 | -2.330 | -3.240 | 5.283 |
| H25 | 3.301 | -0.392 | -2.331 | -1.026 | 0.934 | 0.681 |
| H26 | 1.847 | 1.587 | -2.640 | -0.332 | -0.199 | 0.436 |
| H27 | 1.008 | 1.313 | -1.023 | -0.327 | -0.055 | 0.174 |